Proton affinities, calculated (gas phase, 298.15 K, ±2 kJ/mol)

**N#CCSSCCCO**

ion formed       atom  proton affinity (kJ/mol)
N#CCSSCCC[OH2+]  O     862.9
[NH+]#CCSSCCCO   N     805.1
N#CCS[SH+]CCCO   S     791.9
N#CC[SH+]SCCCO   S     756.2

**CCC1CC(=O)N(C(=O)OC)C1**

ion formed                  atom  proton affinity (kJ/mol)
CCC1CC(=[OH+])N(C(=O)OC)C1  O     917.0
CCC1CC(=O)N(C(=[OH+])OC)C1  O     908.0

**COC(=O)CCCO**

ion formed       atom  proton affinity (kJ/mol)
COC(=[OH+])CCCO  O     899.0

**COP(=O)(O)OCOC(C)=O**

ion formed               atom  proton affinity (kJ/mol)
COP(O)(=[OH+])OCOC(C)=O  O     896.5

**CC(C)CNS(=O)(=O)c1cccc(CO)c1**

ion formed                         atom  proton affinity (kJ/mol)
CC(C)CNS(=O)(=[OH+])c1cccc(CO)c1   O     855.2
CC(C)CNS(=O)(=O)c1cccc(C[OH2+])c1  O     788.2

**CC(=O)OCC(C)CCl**

ion formed           atom  proton affinity (kJ/mol)
CC(=[OH+])OCC(C)CCl  O     837.4
CC(=O)[OH+]CC(C)CCl  O     775.9

**CC(C)Nc1nnon1**

ion formed          atom  proton affinity (kJ/mol)
CC(C)Nc1nno[nH+]1   N     820.3
CC(C)[NH2+]c1nnon1  N     819.4
CC(C)Nc1non[nH+]1   N     795.0
CC(C)Nc1n[nH+]on1   N     760.4

**C=CCNC(=O)c1cccc(C(C)=O)c1**

ion formed                      atom  proton affinity (kJ/mol)
C=CCNC(=[OH+])c1cccc(C(C)=O)c1  O     907.0
C=CCNC(=O)c1cccc(C(C)=[OH+])c1  O     857.6

**N#CC(N)(CC(=O)O)C(N)=O**

ion formed                   atom  proton affinity (kJ/mol)
N#CC([NH3+])(CC(=O)O)C(N)=O  N     886.9
N#CC(N)(CC(=O)O)C(N)=[OH+]   O     873.8
N#CC(N)(CC(O)=[OH+])C(N)=O   O     851.2
[NH+]#CC(N)(CC(=O)O)C(N)=O   N     814.9